**Conformers (calculated, isolated molecules, atoms numbered as in the SMILES, hydrogens last, ±0.4 kJ/mol)**

F/C=C/C=C\C1CCC1

conformer,shape,relative energy (kJ/mol)
1,C2-C3-C4-C5 180°; C4-C5-C6-C7 128°,0.0
2,C2-C3-C4-C5 180°; C4-C5-C6-C7 -180°,7.8
3,C2-C3-C4-C5 -180°; C4-C5-C6-C7 54°,11.5
4,C2-C3-C4-C5 39°; C4-C5-C6-C7 155°,14.9
5,C2-C3-C4-C5 -42°; C4-C5-C6-C7 -141°,16.1

F/C=C\C=C/C1CCC1

conformer,shape,relative energy (kJ/mol)
1,C2-C3-C4-C5 179°; C4-C5-C6-C7 128°,0.0
2,C2-C3-C4-C5 47°; C4-C5-C6-C7 139°,11.0
3,C2-C3-C4-C5 180°; C4-C5-C6-C7 -54°,11.8
4,C2-C3-C4-C5 -45°; C4-C5-C6-C7 -39°,14.8
5,C2-C3-C4-C5 86°; C4-C5-C6-C7 43°,31.5

NC[C@@H](B(O)OB(O)O)C(=O)COC(=O)c1nnns1

conformer,shape,relative energy (kJ/mol)
1,H21-N1-C2-C3 -173°; N1-C2-C3-B4 55°; C2-C3-B4-O5 -28°; C3-B4-O5-H26 -1°; C3-B4-O6-B7 178°; hydrogen bond O5-H···N1 1.82 Å; hydrogen bond O9-H···O5 1.96 Å,0.0
2,H21-N1-C2-C3 -73°; N1-C2-C3-B4 53°; C2-C3-B4-O5 78°; C3-B4-O5-H26 8°; C3-B4-O6-B7 2°; hydrogen bond O5-H···O11 2.00 Å,16.7
3,H21-N1-C2-C3 -64°; N1-C2-C3-B4 -180°; C2-C3-B4-O5 80°; C3-B4-O5-H26 -179°; C3-B4-O6-B7 14°,27.9
4,H21-N1-C2-C3 57°; N1-C2-C3-B4 -62°; C2-C3-B4-O5 92°; C3-B4-O5-H26 6°; C3-B4-O6-B7 2°; hydrogen bond O5-H···O11 1.91 Å,32.8
5,H21-N1-C2-C3 -179°; N1-C2-C3-B4 174°; C2-C3-B4-O5 -95°; C3-B4-O5-H26 -3°; C3-B4-O6-B7 -160°,33.0

CC(C)CC[C@@H](Br)Cc1ccccc1

conformer,shape,relative energy (kJ/mol)
1,C1-C2-C4-C5 56°; C2-C4-C5-C6 54°; C4-C5-C6-Br7 62°; C5-C6-C8-C9 64°; C6-C8-C9-C10 71°,0.0
2,C1-C2-C4-C5 179°; C2-C4-C5-C6 55°; C4-C5-C6-Br7 64°; C5-C6-C8-C9 69°; C6-C8-C9-C10 74°,0.0
3,C1-C2-C4-C5 176°; C2-C4-C5-C6 -175°; C4-C5-C6-Br7 68°; C5-C6-C8-C9 66°; C6-C8-C9-C10 73°,2.2
4,C1-C2-C4-C5 57°; C2-C4-C5-C6 53°; C4-C5-C6-Br7 59°; C5-C6-C8-C9 172°; C6-C8-C9-C10 105°,3.6
5,C1-C2-C4-C5 -64°; C2-C4-C5-C6 176°; C4-C5-C6-Br7 66°; C5-C6-C8-C9 66°; C6-C8-C9-C10 -107°,5.2

CP(C)c1nc(B(O)O)no1

conformer,shape,relative energy (kJ/mol)
1,C1-P2-C4-N5 -32°; N5-C6-B7-O8 -180°; C6-B7-O8-H18 180°; C6-B7-O9-H19 -1°,0.0
2,C1-P2-C4-N5 -29°; N5-C6-B7-O8 0°; C6-B7-O8-H18 180°; C6-B7-O9-H19 0°,1.6
3,C1-P2-C4-N5 -128°; N5-C6-B7-O8 180°; C6-B7-O8-H18 0°; C6-B7-O9-H19 0°,4.1
4,C1-P2-C4-N5 133°; N5-C6-B7-O8 -177°; C6-B7-O8-H18 -179°; C6-B7-O9-H19 -180°,25.3
5,C1-P2-C4-N5 -118°; N5-C6-B7-O8 180°; C6-B7-O8-H18 180°; C6-B7-O9-H19 180°,32.0

CP(C)CC(C)(C)[C@@](C)(CBr)N(C(F)F)S(=O)(=O)c1cn[nH]n1

conformer,shape,relative energy (kJ/mol)
1,C1-P2-C4-C5 -157°; P2-C4-C5-C6 -44°; C4-C5-C8-C9 -166°; C5-C8-C10-Br11 -178°; C5-C8-N12-C13 101°,0.0
2,C1-P2-C4-C5 -103°; P2-C4-C5-C6 -61°; C4-C5-C8-C9 -40°; C5-C8-C10-Br11 -70°; C5-C8-N12-C13 106°,4.9
3,C1-P2-C4-C5 95°; P2-C4-C5-C6 -160°; C4-C5-C8-C9 172°; C5-C8-C10-Br11 -84°; C5-C8-N12-C13 83°,8.5
4,C1-P2-C4-C5 -101°; P2-C4-C5-C6 57°; C4-C5-C8-C9 -39°; C5-C8-C10-Br11 -71°; C5-C8-N12-C13 106°,11.8